**Reaction energies, calculated (isolated molecules, 298.15 K, from a machine-learned potential, ±0.6 kcal/mol)**

reaction	type	heat of reaction (kcal/mol)
C=CCC1=CCC1 + hydrogen ([H][H]) ⇌ allylcyclobutane (C=CCC1CCC1)	hydrogenation of the C=C bond	-30.6
C=CCC1=CCC1 + hydrogen bromide (Br) ⇌ C=CCC1(Br)CCC1	addition of hydrogen bromide to the C=C bond	-21.8
NCCCCCc1ccccc1 + chlorine (ClCl) ⇌ NCCCCC(Cl)c1ccccc1 + hydrogen chloride (Cl)	chlorination of a saturated carbon	-30.4
NCCCCCc1ccccc1 + methane (C) ⇌ CCCCCc1ccccc1 + methylamine (CN)	exchange of groups with methane	4.4